Calculated bond dissociation enthalpy by substituent (gas phase, 298.15 K, ±2 kJ/mol)

substituent	molecule	product	bond dissociation enthalpy (kJ/mol)
ethynyl	C#CCCCCCc1ccccc1	C#C[CH2] + [CH2]CCCc1ccccc1	328.6
methylthio	CSCCCCCc1ccccc1	[CH2]SC + [CH2]CCCc1ccccc1	340.2
formyl	O=CCCCCCc1ccccc1	[CH2]C=O + [CH2]CCCc1ccccc1	346.1
acetyl	CC(=O)CCCCCc1ccccc1	[CH2]C(C)=O + [CH2]CCCc1ccccc1	350.8
isopropyl	CC(C)CCCCCc1ccccc1	[CH2]C(C)C + [CH2]CCCc1ccccc1	370.1

substituent	molecule	product	bond dissociation enthalpy (kJ/mol)
4-nitrophenyl	NCOC(=S)Cc1ccc([N+](=O)[O-])cc1	NCO[C]=S + [CH2]c1ccc([N+](=O)[O-])cc1	314.8
methylthio	CSCC(=S)OCN	[CH2]SC + NCO[C]=S	337.2
H	CC(=S)OCN	[CH3] + NCO[C]=S	371.7
trimethylsilyl	C[Si](C)(C)CC(=S)OCN	[CH2][Si](C)(C)C + NCO[C]=S	376.1
benzyl	NCOC(=S)CCc1ccccc1	NCO[C]=S + [CH2]Cc1ccccc1	378.0

substituent	molecule	product	bond dissociation enthalpy (kJ/mol)
dimethylamino	CN(C)CC(=O)OCCl	CN(C)[CH]C(=O)OCCl + [H]	329.5
4-pyridyl	O=C(Cc1ccncc1)OCCl	O=C([CH]c1ccncc1)OCCl + [H]	364.7
formyl	O=CCC(=O)OCCl	O=C[CH]C(=O)OCCl + [H]	390.0
H	CC(=O)OCCl	[CH2]C(=O)OCCl + [H]	405.6
methylsulfonyl	CS(=O)(=O)CC(=O)OCCl	CS(=O)(=O)[CH]C(=O)OCCl + [H]	418.0